Calculated reaction energies (isolated molecules, 298.15 K, ±0.8 kcal/mol)

reaction: type, heat of reaction (kcal/mol), ΔG (kcal/mol)
CP(C)C=NOC(=O)CC(C)(C)C + chlorine (ClCl) → CP(C=NOC(=O)CC(C)(C)C)CCl + hydrogen chloride (Cl): chlorination of a saturated carbon, -25.3, -24.7
CP(C)C=NOC(=O)CC(C)(C)C + chlorine (ClCl) → CP(C)C=NOC(=O)CC(C)(C)CCl + hydrogen chloride (Cl): chlorination of a saturated carbon, -28.4, -27.7
CP(C)C=NOC(=O)C[Si](C)(C)C + methane (C) → CC(=O)ON=CP(C)C + C[Si](C)(C)C: exchange of groups with methane, 3.9, 1.6
CP(C)C=NOC(=O)C[Si](C)(C)C + chlorine (ClCl) → CP(C)C=NOC(=O)C(Cl)[Si](C)(C)C + hydrogen chloride (Cl): chlorination of a saturated carbon, -24.1, -23.5
CP(C)C=NOC(=O)Cc1ccc([N+](=O)[O-])cc1 + chlorine (ClCl) → CP(C)C=NOC(=O)Cc1ccc([N+](=O)[O-])cc1Cl + hydrogen chloride (Cl): chlorination of the aromatic ring, -27.6, -27.4
CP(C)C=NOC(=O)Cc1ccc([N+](=O)[O-])cc1 + chlorine (ClCl) → CP(C)C=NOC(=O)C(Cl)c1ccc([N+](=O)[O-])cc1 + hydrogen chloride (Cl): chlorination of a saturated carbon, -23.5, -23.6